Computed deprotonation enthalpies (isolated molecules, 298.15 K, ±0.5 kcal/mol)

C#CC(=S)CCN:

ion formed      atom  deprotonation enthalpy (kcal/mol)
[C-]#CC(=S)CCN  C     354.5

CS(=O)(=O)C=NN:

ion formed           atom  deprotonation enthalpy (kcal/mol)
CS(=O)(=O)C=N[NH-]   N     346.3
[CH2-]S(=O)(=O)C=NN  C     357.7

Fc1ccncc1S:

ion formed     atom  deprotonation enthalpy (kcal/mol)
Fc1ccncc1[S-]  S     331.9

CCC=CCOC(C)=O:

ion formed          atom  deprotonation enthalpy (kcal/mol)
[CH2-]C(=O)OCC=CCC  C     371.4

O=[N+]([O-])C1CNCS1:

ion formed              atom  deprotonation enthalpy (kcal/mol)
O=[N+]([O-])[C-]1CNCS1  C     351.5

O=C(O)c1ccns1:

ion formed        atom  deprotonation enthalpy (kcal/mol)
O=C([O-])c1ccns1  O     330.6

Cc1cnc(F)[nH]1:

ion formed      atom  deprotonation enthalpy (kcal/mol)
Cc1cnc(F)[n-]1  N     340.9